Reaction enthalpies from bond strengths (computed, isolated molecules, 298.15 K, bond dissociation enthalpies in kJ/mol, ±2 kJ/mol)

CC(C)c1cnc(N)nc1 + Cl (hydrogen chloride) -> CC(C)c1cnc(Cl)nc1 + N (ammonia); broken C-N in CC(C)c1cnc(N)nc1 463, Cl-H in Cl (hydrogen chloride) 431; formed C-Cl in CC(C)c1cnc(Cl)nc1 392, N-H in N (ammonia) 449; ΔH 894 - 841 = 53 kJ/mol